## Electron affinities of radicals, calculated (isolated molecules, 298.15 K, ±0.5 kcal/mol)

{"radical": "O=C(O)C(=O)[CH]C1CC1", "anion": "O=C(O)C(=O)[CH-]C1CC1", "electron_affinity_kcal_per_mol": 60.3}
{"radical": "O=C(O)C(=O)[CH]C1CCC1", "anion": "O=C(O)C(=O)[CH-]C1CCC1", "electron_affinity_kcal_per_mol": 64.1}
{"radical": "O=C(O)C(=O)[CH]Cc1ccccc1", "anion": "O=C(O)C(=O)[CH-]Cc1ccccc1", "electron_affinity_kcal_per_mol": 67.8}
{"radical": "O=C(O)C(=O)[CH]OC(F)(F)F", "anion": "O=C(O)C(=O)[CH-]OC(F)(F)F", "electron_affinity_kcal_per_mol": 73.2}
{"radical": "O=C(O)C(=O)[CH]c1ccc(C(F)(F)F)cc1", "anion": "O=C(O)C(=O)[CH-]c1ccc(C(F)(F)F)cc1", "electron_affinity_kcal_per_mol": 76.8}